Calculated tautomers (isolated molecules, 298.15 K, ±1.5 kJ/mol)

| tautomer A | tautomer B | ΔH (A to B) (kJ/mol) | ΔG (A to B) (kJ/mol) | B at equilibrium (%) |
| --- | --- | --- | --- | --- |
| COC(O)=C(C)N=[N+]=[N-] | COC(=O)C(C)N=[N+]=[N-] | -93 | -91 | >99 |
| CC(C)(CO)C(=N)O | CC(C)(CO)C(N)=O | -55 | -58 | >99 |
| CCc1cc(=N)[nH]o1 | CCc1cc(N)no1 | -77 | -78 | >99 |
| COC(O)=CC(C)F | COC(=O)CC(C)F | -104 | -104 | >99 |
| OC1=CC(O)CN1O | O=C1CC(O)CN1O | -85 | -85 | >99 |
| N=C(O)C1=NC(=O)CO1 | NC(=O)c1nc(O)co1 | -34 | -37 | >99 |
| NC(=O)C1=NC(=O)CO1 | NC(=O)c1nc(O)co1 | 17 | 16 | <1 |
| N=C(O)c1nc(O)co1 | NC(=O)c1nc(O)co1 | -52 | -54 | >99 |
| C#CCN(C)C(=C)O | C#CCN(C)C(C)=O | -96 | -99 | >99 |
| OC(O)=CC=C(O)Br | O=C(O)CCC(=O)Br | -165 | -165 | >99 |
| O=C(O)CC=C(O)Br | O=C(O)CCC(=O)Br | -84 | -82 | >99 |
| O=C(Br)CC=C(O)O | O=C(O)CCC(=O)Br | -106 | -103 | >99 |